## Computed conformers (gas phase, atoms numbered as in the SMILES, hydrogens last, from a machine-learned potential, ±0.1 kcal/mol)

### C=C(C)c1cccc(/C=C/c2ccccc2)c1

| conformer | shape | relative energy (kcal/mol) |
| --- | --- | --- |
| 1 | C1-C2-C4-C5 -28°; C7-C8-C9-C10 -177°; C9-C10-C11-C12 6° | 0.00 |
| 2 | C1-C2-C4-C5 -149°; C7-C8-C9-C10 165°; C9-C10-C11-C12 -14° | 0.05 |
| 3 | C1-C2-C4-C5 148°; C7-C8-C9-C10 12°; C9-C10-C11-C12 14° | 0.05 |
| 4 | C1-C2-C4-C5 -31°; C7-C8-C9-C10 3°; C9-C10-C11-C12 173° | 0.06 |
| 5 | C1-C2-C4-C5 -27°; C7-C8-C9-C10 -13°; C9-C10-C11-C12 163° | 0.09 |

### C=C/C=C\c1cccc(C(C)=O)c1

| conformer | shape | relative energy (kcal/mol) |
| --- | --- | --- |
| 1 | C1-C2-C3-C4 -174°; C3-C4-C5-C6 -141°; C8-C9-C10-C11 -179° | 0.00 |
| 2 | C1-C2-C3-C4 175°; C3-C4-C5-C6 143°; C8-C9-C10-C11 0° | 0.16 |
| 3 | C1-C2-C3-C4 175°; C3-C4-C5-C6 -41°; C8-C9-C10-C11 2° | 0.21 |
| 4 | C1-C2-C3-C4 40°; C3-C4-C5-C6 -140°; C8-C9-C10-C11 -179° | 3.84 |
| 5 | C1-C2-C3-C4 40°; C3-C4-C5-C6 45°; C8-C9-C10-C11 0° | 4.15 |

### C=C/C=C\c1cccc(OC(F)(F)F)c1

| conformer | shape | relative energy (kcal/mol) |
| --- | --- | --- |
| 1 | C1-C2-C3-C4 175°; C3-C4-C5-C6 142°; C8-C9-O10-C11 -175°; C9-O10-C11-F12 -65° | 0.00 |
| 2 | C1-C2-C3-C4 -175°; C3-C4-C5-C6 -141°; C8-C9-O10-C11 2°; C9-O10-C11-F12 179° | 0.22 |
| 3 | C1-C2-C3-C4 -175°; C3-C4-C5-C6 41°; C8-C9-O10-C11 -176°; C9-O10-C11-F12 -63° | 0.27 |
| 4 | C1-C2-C3-C4 176°; C3-C4-C5-C6 -41°; C8-C9-O10-C11 4°; C9-O10-C11-F12 -63° | 0.27 |

### C=CC/C=C/c1cccc(-c2ccc(C)cc2)c1

| conformer | shape | relative energy (kcal/mol) |
| --- | --- | --- |
| 1 | C1-C2-C3-C4 115°; C2-C3-C4-C5 118°; C4-C5-C6-C7 14°; C9-C10-C11-C12 -141° | 0.00 |
| 2 | C1-C2-C3-C4 -117°; C2-C3-C4-C5 -119°; C4-C5-C6-C7 161°; C9-C10-C11-C12 -143° | 0.01 |
| 3 | C1-C2-C3-C4 -117°; C2-C3-C4-C5 -117°; C4-C5-C6-C7 -163°; C9-C10-C11-C12 -38° | 0.01 |
| 4 | C1-C2-C3-C4 -117°; C2-C3-C4-C5 -115°; C4-C5-C6-C7 15°; C9-C10-C11-C12 -141° | 0.04 |
| 5 | C1-C2-C3-C4 -117°; C2-C3-C4-C5 15°; C4-C5-C6-C7 -157°; C9-C10-C11-C12 -141° | 0.30 |

### C=CC/C=C\c1cccc(-c2ccc(C)cc2)c1

| conformer | shape | relative energy (kcal/mol) |
| --- | --- | --- |
| 1 | C1-C2-C3-C4 9°; C2-C3-C4-C5 -104°; C4-C5-C6-C7 -142°; C9-C10-C11-C12 -143° | 0.00 |
| 2 | C1-C2-C3-C4 12°; C2-C3-C4-C5 -106°; C4-C5-C6-C7 41°; C9-C10-C11-C12 -37° | 0.39 |
| 3 | C1-C2-C3-C4 -121°; C2-C3-C4-C5 -109°; C4-C5-C6-C7 -139°; C9-C10-C11-C12 144° | 0.66 |
| 4 | C1-C2-C3-C4 -118°; C2-C3-C4-C5 -110°; C4-C5-C6-C7 42°; C9-C10-C11-C12 -38° | 1.16 |
| 5 | C1-C2-C3-C4 -117°; C2-C3-C4-C5 -134°; C4-C5-C6-C7 141°; C9-C10-C11-C12 -39° | 1.18 |

### C=CC/C=C/c1cccc(-c2ccco2)c1

| conformer | shape | relative energy (kcal/mol) |
| --- | --- | --- |
| 1 | C1-C2-C3-C4 -118°; C2-C3-C4-C5 -118°; C4-C5-C6-C7 168°; C9-C10-C11-C12 -4° | 0.00 |
| 2 | C1-C2-C3-C4 -118°; C2-C3-C4-C5 -118°; C4-C5-C6-C7 -169°; C9-C10-C11-C12 3° | 0.02 |
| 3 | C1-C2-C3-C4 -117°; C2-C3-C4-C5 -118°; C4-C5-C6-C7 -9°; C9-C10-C11-C12 -1° | 0.04 |
| 4 | C1-C2-C3-C4 -117°; C2-C3-C4-C5 -118°; C4-C5-C6-C7 3°; C9-C10-C11-C12 1° | 0.04 |
| 5 | C1-C2-C3-C4 -118°; C2-C3-C4-C5 -116°; C4-C5-C6-C7 -13°; C9-C10-C11-C12 177° | 0.05 |